**Calculated enthalpies of homolysis (gas phase, 298.15 K, some bonds left out, ±0.5 kcal/mol)**

COC(O)(O)CC(C)=O:

bond: radicals formed | enthalpy of homolysis (kcal/mol)
C-O: [CH3] (methyl radical) + CC(=O)CC([O])(O)O | 89.8
C-O: C[O] (methoxy radical) + CC(=O)C[C](O)O | 92.8
C-O: CO[C](O)CC(C)=O + [OH] (hydroxyl radical) | 104.5
C-C: CO[C](O)O + [CH2]C(C)=O | 87.5
C-C: [CH2]C(O)(O)OC + C[C]=O (acetyl radical) | 88.8
C-C: COC(O)(O)C[C]=O + [CH3] (methyl radical) | 87.3
C-H: [CH2]OC(O)(O)CC(C)=O + [H] (hydrogen atom) | 98.0
O-H: COC([O])(O)CC(C)=O + [H] (hydrogen atom) | 113.3
C-H: COC(O)(O)[CH]C(C)=O + [H] (hydrogen atom) | 96.5
C-H: [CH2]C(=O)CC(O)(O)OC + [H] (hydrogen atom) | 96.3

COC(O)(O)CC=O:

C-O: [CH3] (methyl radical) + [O]C(O)(O)CC=O | 88.8
C-O: C[O] (methoxy radical) + O=CC[C](O)O | 92.3
C-O: CO[C](O)CC=O + [OH] (hydroxyl radical) | 102.2
C-C: CO[C](O)O + [CH2]C=O | 84.8
C-C: [CH2]C(O)(O)OC + [CH]=O (formyl radical) | 87.4
C-H: [CH2]OC(O)(O)CC=O + [H] (hydrogen atom) | 99.7
O-H: COC([O])(O)CC=O + [H] (hydrogen atom) | 111.7
C-H: COC(O)(O)[CH]C=O + [H] (hydrogen atom) | 94.9
C-H: COC(O)(O)C[C]=O + [H] (hydrogen atom) | 90.6

COC(O)(O)CNC(C)=O:

C-O: [CH3] (methyl radical) + CC(=O)NCC([O])(O)O | 88.8
C-O: C[O] (methoxy radical) + CC(=O)NC[C](O)O | 93.8
C-O: CO[C](O)CNC(C)=O + [OH] (hydroxyl radical) | 103.8
C-C: CO[C](O)O + [CH2]NC(C)=O | 88.5
C-N: [CH2]C(O)(O)OC + CC([NH])=O | 102.6
C-N: COC(O)(O)C[NH] + C[C]=O (acetyl radical) | 99.7
C-C: COC(O)(O)CN[C]=O + [CH3] (methyl radical) | 91.7
C-H: [CH2]OC(O)(O)CNC(C)=O + [H] (hydrogen atom) | 98.3
O-H: COC([O])(O)CNC(C)=O + [H] (hydrogen atom) | 111.6
C-H: COC(O)(O)[CH]NC(C)=O + [H] (hydrogen atom) | 97.9
N-H: COC(O)(O)C[N]C(C)=O + [H] (hydrogen atom) | 110.4
C-H: [CH2]C(=O)NCC(O)(O)OC + [H] (hydrogen atom) | 98.6

COCC(O)(O)CCO:

C-O: [CH3] (methyl radical) + [O]CC(O)(O)CCO | 84.2
C-O: C[O] (methoxy radical) + [CH2]C(O)(O)CCO | 86.9
C-C: [CH2]OC + OCC[C](O)O | 84.2
C-O: COC[C](O)CCO + [OH] (hydroxyl radical) | 99.6
C-C: COC[C](O)O + [CH2]CO | 90.4
C-C: [CH2]C(O)(O)COC + [CH2]O | 89.9
C-O: [CH2]CC(O)(O)COC + [OH] (hydroxyl radical) | 95.6
C-H: [CH2]OCC(O)(O)CCO + [H] (hydrogen atom) | 97.0
C-H: CO[CH]C(O)(O)CCO + [H] (hydrogen atom) | 98.0
O-H: COCC([O])(O)CCO + [H] (hydrogen atom) | 108.6
C-H: COCC(O)(O)[CH]CO + [H] (hydrogen atom) | 101.9
C-H: COCC(O)(O)C[CH]O + [H] (hydrogen atom) | 92.8
O-H: COCC(O)(O)CC[O] + [H] (hydrogen atom) | 106.1

COCC(O)(O)Cc1ccco1:

C-O: [CH3] (methyl radical) + [O]CC(O)(O)Cc1ccco1 | 84.1
C-O: C[O] (methoxy radical) + [CH2]C(O)(O)Cc1ccco1 | 87.2
C-C: [CH2]OC + O[C](O)Cc1ccco1 | 85.2
C-O: COC[C](O)Cc1ccco1 + [OH] (hydroxyl radical) | 99.8
C-C: COC[C](O)O + [CH2]c1ccco1 | 73.6
C-C: [CH2]C(O)(O)COC + [c]1ccco1 | 113.9
C-H: [CH2]OCC(O)(O)Cc1ccco1 + [H] (hydrogen atom) | 97.3
C-H: CO[CH]C(O)(O)Cc1ccco1 + [H] (hydrogen atom) | 98.3
O-H: COCC([O])(O)Cc1ccco1 + [H] (hydrogen atom) | 106.4
C-H: COCC(O)(O)[CH]c1ccco1 + [H] (hydrogen atom) | 88.4
C-H: COCC(O)(O)Cc1[c]cco1 + [H] (hydrogen atom) | 120.4
C-H: COCC(O)(O)Cc1c[c]co1 + [H] (hydrogen atom) | 119.7
C-H: COCC(O)(O)Cc1cc[c]o1 + [H] (hydrogen atom) | 119.6

COCC(O)(O)OC(F)(F)F:

C-O: [CH3] (methyl radical) + [O]CC(O)(O)OC(F)(F)F | 84.4
C-O: C[O] (methoxy radical) + [CH2]C(O)(O)OC(F)(F)F | 89.1
C-C: [CH2]OC + O[C](O)OC(F)(F)F | 89.0
C-O: COC[C](O)OC(F)(F)F + [OH] (hydroxyl radical) | 104.4
C-O: COC[C](O)O + [O]C(F)(F)F | 102.5
C-O: COCC([O])(O)O + F[C](F)F | 106.0
C-F: COCC(O)(O)O[C](F)F + [F] (fluorine atom) | 127.3
C-H: [CH2]OCC(O)(O)OC(F)(F)F + [H] (hydrogen atom) | 97.6
C-H: CO[CH]C(O)(O)OC(F)(F)F + [H] (hydrogen atom) | 98.0
O-H: COCC([O])(O)OC(F)(F)F + [H] (hydrogen atom) | 111.6

COCC(O)(O)SC:

C-O: [CH3] (methyl radical) + CSC(O)(O)C[O] | 84.0
C-O: C[O] (methoxy radical) + [CH2]C(O)(O)SC | 86.6
C-C: [CH2]OC + CS[C](O)O | 84.0
C-O: COC[C](O)SC + [OH] (hydroxyl radical) | 95.3
C-S: COC[C](O)O + C[S] | 70.4
C-S: COCC(O)(O)[S] + [CH3] (methyl radical) | 75.6
C-H: [CH2]OCC(O)(O)SC + [H] (hydrogen atom) | 97.2
C-H: CO[CH]C(O)(O)SC + [H] (hydrogen atom) | 97.4
C-H: [CH2]SC(O)(O)COC + [H] (hydrogen atom) | 94.5

COCCC(O)O:

C-O: [CH3] (methyl radical) + [O]CCC(O)O | 84.6
C-O: C[O] (methoxy radical) + [CH2]CC(O)O | 87.9
C-C: [CH2]OC + [CH2]C(O)O | 90.4
C-C: [CH2]COC + O[CH]O | 94.4
C-O: COCC[CH]O + [OH] (hydroxyl radical) | 99.2
C-H: [CH2]OCCC(O)O + [H] (hydrogen atom) | 97.1
C-H: CO[CH]CC(O)O + [H] (hydrogen atom) | 96.0
C-H: COC[CH]C(O)O + [H] (hydrogen atom) | 102.5
C-H: COCC[C](O)O + [H] (hydrogen atom) | 94.6
O-H: COCCC([O])O + [H] (hydrogen atom) | 107.6